Bonds broken and formed, computed (gas phase, 298.15 K, bond dissociation enthalpies in kJ/mol, machine-learned potential, ±2 kJ/mol)

CC(C)(C)c1cc(CO)on1 + water (O) -> OCc1cc(O)no1 + isobutane (CC(C)C)
Broken: C-C in CC(C)(C)c1cc(CO)on1 443.8, O-H in water (O) 496.4
Formed: C-O in OCc1cc(O)no1 488.4, C-H in isobutane (CC(C)C) 404.9
ΔH = 940.2 - 893.3 = 46.9 kJ/mol

CC(C)(C)c1cc(F)no1 + chloromethane (CCl) -> ethane (CC) + CC(C)(Cl)c1cc(F)no1
Broken: C-C in CC(C)(C)c1cc(F)no1 314.5, C-Cl in chloromethane (CCl) 349.7
Formed: C-C in ethane (CC) 376.5, C-Cl in CC(C)(Cl)c1cc(F)no1 289.1
ΔH = 664.2 - 665.6 = -1.4 kJ/mol

CC(C)(C)c1cc(O)on1 + water (O) -> methanol (CO) + CC(C)c1cc(O)on1
Broken: C-C in CC(C)(C)c1cc(O)on1 322.8, O-H in water (O) 496.4
Formed: C-O in methanol (CO) 384.1, C-H in CC(C)c1cc(O)on1 368.3
ΔH = 819.2 - 752.4 = 66.8 kJ/mol

CC(C)(C)c1cc([N+](=O)[O-])on1 + hydrogen ([H][H]) -> CC(C)(C)c1ccon1 + O=[NH+][O-]
Broken: C-N in CC(C)(C)c1cc([N+](=O)[O-])on1 293.7, H-H in hydrogen ([H][H]) 435.4
Formed: C-H in CC(C)(C)c1ccon1 491.2, N-H in O=[NH+][O-] 294.5
ΔH = 729.1 - 785.7 = -56.6 kJ/mol

CC(C)c1cc(-c2ccccc2)on1 + hydrogen bromide (Br) -> bromomethane (CBr) + CCc1cc(-c2ccccc2)on1
Broken: C-C in CC(C)c1cc(-c2ccccc2)on1 332.7, Br-H in hydrogen bromide (Br) 364.7
Formed: C-Br in bromomethane (CBr) 293.5, C-H in CCc1cc(-c2ccccc2)on1 376.5
ΔH = 697.4 - 670.0 = 27.4 kJ/mol